## Calculated vibrations (isolated molecules, harmonic)

### CC(=O)N[C@@]1([C@@H](C)c2nnno2)OCC[C@H](NO)S1, C9H15N5O4S

Frequencies (harmonic, cm-1): 17, 47, 51, 58, 70, 78, 90, 118, 132, 183, 199, 212, 226, 229, 241, 277, 292, 302, 327, 335, 359, 386, 419, 453, 464, 484, 520, 560, 571, 643, 684, 693, 705, 716, 755, 775, 804, 842, 863, 887, 921, 973, 985, 986, 1007, 1028, 1030, 1055, 1059, 1076, 1090, 1102, 1121, 1134, 1157, 1181, 1187, 1240, 1269, 1273, 1279, 1296, 1317, 1329, 1370, 1385, 1401, 1413, 1417, 1423, 1432, 1472, 1487, 1494, 1494, 1499, 1506, 1511, 1523, 1581, 1764, 3052, 3060, 3064, 3070, 3084, 3086, 3113, 3128, 3131, 3143, 3160, 3169, 3480, 3637, 3836
Zero-point energy: 166.6 kcal/mol
Entropy at 298.15 K (vibrations below 60 cm^-1 counted as 60): 595.9 J/(mol K)
Rotational constants (GHz): 0.540, 0.285, 0.226

### CC(=O)N/C=C\Cc1ccccc1, C11H13NO

Frequencies (harmonic, cm-1): 21, 34, 40, 50, 96, 114, 161, 222, 282, 349, 410, 419, 449, 485, 544, 562, 621, 627, 634, 694, 714, 741, 753, 833, 864, 910, 944, 958, 984, 991, 1008, 1011, 1019, 1022, 1050, 1059, 1099, 1143, 1173, 1199, 1214, 1230, 1261, 1298, 1327, 1350, 1368, 1403, 1413, 1479, 1481, 1489, 1496, 1530, 1532, 1631, 1652, 1718, 1766, 3024, 3054, 3069, 3135, 3154, 3169, 3178, 3188, 3191, 3197, 3208, 3228, 3618
Zero-point energy: 136.3 kcal/mol
Entropy at 298.15 K (vibrations below 60 cm^-1 counted as 60): 473.6 J/(mol K)
Rotational constants (GHz): 1.129, 0.572, 0.451

### c1nnnn1CNC[C@@H]1CCC[C@@H]2CNCNCC[C@@H]21, C13H25N7

Frequencies (harmonic, cm-1): 33, 52, 65, 74, 105, 106, 123, 141, 172, 210, 217, 226, 278, 287, 312, 319, 352, 369, 377, 391, 437, 461, 495, 502, 527, 557, 560, 580, 604, 620, 662, 667, 728, 745, 763, 806, 852, 870, 873, 887, 889, 926, 940, 956, 971, 980, 984, 998, 1016, 1032, 1041, 1046, 1073, 1074, 1097, 1117, 1122, 1126, 1148, 1165, 1176, 1185, 1193, 1205, 1212, 1223, 1235, 1245, 1256, 1275, 1278, 1299, 1310, 1319, 1324, 1329, 1336, 1351, 1368, 1379, 1381, 1386, 1388, 1395, 1399, 1403, 1408, 1409, 1416, 1434, 1453, 1470, 1473, 1480, 1486, 1490, 1494, 1495, 1504, 1511, 1517, 1520, 1528, 1529, 2997, 3007, 3010, 3012, 3013, 3024, 3027, 3032, 3040, 3041, 3052, 3053, 3055, 3058, 3065, 3075, 3076, 3078, 3086, 3092, 3144, 3272, 3551, 3557, 3578
Zero-point energy: 252.4 kcal/mol
Entropy at 298.15 K (vibrations below 60 cm^-1 counted as 60): 565.7 J/(mol K)
Rotational constants (GHz): 0.402, 0.354, 0.283

### c1nnnn1CNC[C@@H]1CCC[C@H]2CNCNCC[C@@H]21, C13H25N7

Frequencies (harmonic, cm-1): 15, 19, 25, 65, 68, 105, 125, 173, 185, 198, 214, 237, 258, 270, 300, 318, 325, 341, 375, 398, 411, 440, 480, 517, 548, 578, 594, 654, 664, 672, 690, 710, 732, 785, 806, 816, 849, 864, 874, 884, 896, 927, 946, 965, 980, 984, 998, 1011, 1024, 1043, 1046, 1068, 1080, 1089, 1094, 1106, 1118, 1126, 1136, 1157, 1165, 1177, 1190, 1196, 1209, 1219, 1224, 1255, 1259, 1273, 1288, 1294, 1296, 1312, 1321, 1328, 1336, 1343, 1358, 1368, 1379, 1382, 1386, 1392, 1396, 1401, 1406, 1411, 1419, 1429, 1466, 1469, 1480, 1487, 1487, 1490, 1495, 1502, 1505, 1508, 1516, 1523, 1526, 1535, 2976, 2980, 2985, 2994, 2998, 3008, 3015, 3022, 3022, 3023, 3028, 3032, 3042, 3053, 3061, 3066, 3074, 3078, 3083, 3086, 3106, 3300, 3544, 3559, 3568
Zero-point energy: 252.3 kcal/mol
Entropy at 298.15 K (vibrations below 60 cm^-1 counted as 60): 572.5 J/(mol K)
Rotational constants (GHz): 0.694, 0.164, 0.155

### c1nnnn1CNC[C@@H]1CCC[C@H]2CNCNCC[C@H]21, C13H25N7

Frequencies (harmonic, cm-1): 33, 37, 56, 71, 95, 97, 119, 145, 198, 208, 212, 259, 276, 284, 293, 338, 356, 371, 374, 406, 426, 438, 444, 497, 517, 533, 564, 620, 629, 667, 679, 695, 725, 757, 767, 816, 851, 871, 872, 887, 895, 934, 941, 960, 965, 983, 992, 996, 1030, 1044, 1044, 1062, 1077, 1080, 1099, 1109, 1118, 1132, 1143, 1161, 1172, 1174, 1187, 1190, 1208, 1218, 1239, 1242, 1268, 1281, 1285, 1302, 1312, 1316, 1329, 1336, 1346, 1365, 1374, 1376, 1381, 1386, 1392, 1394, 1398, 1403, 1409, 1412, 1413, 1422, 1454, 1475, 1478, 1484, 1487, 1491, 1496, 1498, 1506, 1510, 1513, 1516, 1519, 1529, 2968, 2989, 2995, 3000, 3016, 3020, 3021, 3026, 3033, 3041, 3054, 3062, 3068, 3072, 3073, 3075, 3078, 3082, 3085, 3093, 3142, 3281, 3527, 3566, 3576
Zero-point energy: 252.6 kcal/mol
Entropy at 298.15 K (vibrations below 60 cm^-1 counted as 60): 566.9 J/(mol K)
Rotational constants (GHz): 0.446, 0.304, 0.267

### O=C(Nc1nnon1)[C@@]1([C@@H](F)Oc2cnnc(Cl)c2)CCOCO1, C11H10ClFN6O5

Frequencies (harmonic, cm-1): 16, 24, 32, 40, 54, 74, 89, 101, 120, 145, 165, 180, 184, 205, 230, 247, 287, 317, 344, 360, 408, 414, 421, 444, 458, 473, 511, 544, 569, 589, 610, 621, 650, 662, 698, 709, 731, 743, 745, 766, 814, 861, 894, 899, 918, 942, 947, 948, 985, 1018, 1023, 1034, 1048, 1084, 1091, 1096, 1106, 1128, 1136, 1150, 1162, 1204, 1207, 1221, 1260, 1280, 1301, 1316, 1348, 1349, 1374, 1389, 1393, 1401, 1431, 1448, 1453, 1473, 1477, 1486, 1513, 1527, 1580, 1624, 1639, 1804, 2963, 3023, 3070, 3090, 3140, 3151, 3162, 3212, 3231, 3600
Zero-point energy: 147.8 kcal/mol
Entropy at 298.15 K (vibrations below 60 cm^-1 counted as 60): 625.2 J/(mol K)
Rotational constants (GHz): 0.385, 0.104, 0.092